Geometry and vibrations, computed (isolated molecules, Å, at the energy minimum)

CC(C)(C)[C@H]1O[C@@H]1c1ccc(Cl)cc1, C12H15ClO

29
CC(C)(C)[C@H]1O[C@@H]1c1ccc(Cl)cc1 C12H15ClO
C 1.8519 -1.6010 -0.8024
H -0.8260 1.1826 2.7864
H -0.4613 3.9991 1.3851
H -0.7696 -0.8785 1.2550
C -1.4953 1.5412 2.0050
H -1.1261 2.5648 -1.2804
H -2.2259 0.7625 1.7841
C 2.3092 -2.5874 -1.6660
H 2.5083 -0.7979 -0.4971
C 0.5548 -1.6485 -0.2952
C -1.6704 2.2689 -0.3825
O 1.0454 0.2130 1.2700
C -0.7118 1.9420 0.7600
H -2.2937 1.4084 -0.6293
H -2.0391 2.4039 2.3897
C 0.1596 3.1581 1.0754
C 0.0552 -0.5881 0.6137
H -1.2833 -2.7568 -0.2576
H 0.7347 1.0571 -0.6355
C -0.2790 -2.7034 -0.6576
H 0.8578 2.9299 1.8802
H 3.3161 -2.5618 -2.0551
H -2.3253 3.0934 -0.0997
H -0.4780 -4.5163 -1.8063
Cl 2.0262 -4.8665 -3.0876
C 0.2096 0.8369 0.2931
C 1.4578 -3.6260 -2.0212
H 0.7342 3.4653 0.2003
C 0.1640 -3.6950 -1.5246

Harmonic vibrations (cm^-1): 35, 48, 60, 98, 158, 188, 224, 228, 267, 273, 291, 310, 340, 361, 374, 413, 415, 466, 494, 515, 559, 639, 699, 721, 775, 833, 839, 847, 877, 927, 949, 954, 962, 964, 967, 987, 1034, 1048, 1052, 1118, 1119, 1125, 1151, 1192, 1225, 1248, 1261, 1273, 1306, 1317, 1329, 1368, 1400, 1401, 1423, 1433, 1486, 1489, 1492, 1498, 1511, 1513, 1531, 1536, 1624, 1650, 3026, 3029, 3035, 3088, 3102, 3105, 3106, 3110, 3116, 3120, 3144, 3177, 3194, 3212, 3213
Zero-point energy: 6.571 eV
Entropy at 298.15 K (vibrations below 60 cm^-1 counted as 60): 490.8 J/(mol K)
Rotational constants (GHz): 1.901, 0.229, 0.224

CC(=O)CNS(=O)(=O)CC1CC1, C7H13NO3S

25
CC(=O)CNS(=O)(=O)CC1CC1 C7H13NO3S
C -2.7782 2.4942 1.1110
O -2.2393 2.3636 -1.2107
H 1.4041 -1.4841 -1.8207
O 1.8363 1.1607 -2.4145
C 1.4980 -1.6070 0.3334
H -0.1144 1.6557 0.8936
H 1.6311 -3.6124 1.2782
C 1.8935 -0.9959 -0.9785
H -2.1480 3.0983 1.7643
H -0.3567 -2.0873 1.4619
H 1.4296 -3.6483 -0.5305
C 1.3042 -3.0966 0.3892
H -3.6279 3.0803 0.7770
H -1.1691 0.2533 0.7579
H 2.9732 -1.0290 -1.1317
H -3.1195 1.6367 1.6901
H 1.9425 -1.1406 1.2007
N -0.1428 0.7590 -1.0107
H -0.5416 1.2313 -1.8168
C -1.9778 2.0378 -0.0750
S 1.4920 0.7275 -1.0983
C 0.1182 -2.1811 0.4972
H -0.5469 -2.1153 -0.3513
C -0.7999 1.1322 0.2234
O 2.0392 1.3670 0.0607

Harmonic vibrations (cm^-1): 20, 35, 56, 72, 96, 114, 153, 194, 230, 298, 310, 343, 345, 403, 451, 481, 500, 563, 599, 629, 769, 791, 818, 840, 848, 872, 890, 933, 958, 1000, 1004, 1052, 1080, 1096, 1126, 1147, 1162, 1178, 1207, 1222, 1224, 1252, 1265, 1293, 1328, 1384, 1402, 1419, 1447, 1454, 1474, 1477, 1486, 1497, 1520, 1782, 3036, 3049, 3060, 3078, 3119, 3123, 3143, 3151, 3169, 3185, 3231, 3246, 3502
Zero-point energy: 5.559 eV
Entropy at 298.15 K (vibrations below 60 cm^-1 counted as 60): 486.2 J/(mol K)
Rotational constants (GHz): 1.130, 0.548, 0.425

O=C(O)C/C=C/C=N\c1ccc(C(F)(F)F)cc1, C12H10F3NO2

28
O=C(O)C/C=C/C=N\c1ccc(C(F)(F)F)cc1 C12H10F3NO2
C 2.5891 3.2834 -2.2981
C -0.2699 -0.7568 1.7478
C 2.4035 1.5282 -0.5420
H -1.1052 -3.5163 -0.0385
O 3.0504 4.0831 -1.5292
H -1.6646 0.6243 2.6036
H -3.6538 -0.5604 1.7173
C 1.4856 0.8180 0.1237
H 3.0711 1.2612 -2.5549
C -1.5516 -0.2717 2.0105
H 2.4875 4.5185 -3.6938
F -4.0236 -2.3392 -1.0037
C 1.6302 0.5649 1.5543
H 2.4939 1.0191 2.0352
C -1.2273 -2.6040 0.5269
C -3.6995 -2.8052 0.2145
C -0.1139 -1.9318 1.0108
O 2.2676 3.5863 -3.5701
N 0.8460 -0.1068 2.3072
H 3.2654 1.9195 -0.0138
H 0.6094 0.4309 -0.3818
C -2.5013 -2.1069 0.7770
H 0.8803 -2.3176 0.8342
F -3.4963 -4.1206 0.0784
C 2.3191 1.8304 -2.0001
H 1.3517 1.5540 -2.4163
F -4.7818 -2.6455 0.9846
C -2.6621 -0.9389 1.5162

Harmonic vibrations (cm^-1): 10, 16, 26, 28, 43, 78, 96, 143, 168, 190, 230, 256, 315, 333, 354, 402, 412, 423, 496, 511, 524, 556, 585, 588, 599, 634, 645, 659, 689, 751, 771, 813, 824, 846, 872, 898, 958, 968, 973, 986, 1009, 1034, 1089, 1104, 1124, 1147, 1170, 1171, 1192, 1203, 1218, 1226, 1284, 1318, 1321, 1330, 1337, 1358, 1408, 1433, 1443, 1456, 1549, 1622, 1661, 1672, 1708, 1821, 3036, 3111, 3117, 3168, 3177, 3192, 3198, 3210, 3213, 3768
Zero-point energy: 5.534 eV
Entropy at 298.15 K (vibrations below 60 cm^-1 counted as 60): 553.0 J/(mol K)
Rotational constants (GHz): 0.752, 0.143, 0.130

FC(F)(F)O[C@H]1O[C@H]1c1ccc(Cl)cc1, C9H6ClF3O2

21
FC(F)(F)O[C@H]1O[C@H]1c1ccc(Cl)cc1 C9H6ClF3O2
H -2.4912 0.3279 -1.8825
F -1.3797 3.5889 -0.2831
C -1.6458 2.6433 -1.1600
H 3.0555 0.5648 1.1615
H -1.2243 -1.8078 -1.3604
C 1.3050 -0.0321 0.0618
C 2.2174 -0.1135 1.1050
O -0.4429 -0.0417 -2.2513
F -0.9860 2.8996 -2.2859
H 0.8749 -2.7271 2.8023
C 0.0846 -1.8910 0.9810
C 0.9856 -1.9764 2.0344
C 0.2329 -0.9179 -0.0045
O -1.2902 1.4596 -0.6155
Cl 3.1840 -1.1887 3.3843
H 1.4282 0.7128 -0.7101
C -1.5069 0.3479 -1.4336
C 2.0472 -1.0838 2.0842
H -0.7391 -2.5910 0.9290
F -2.9490 2.6879 -1.4512
C -0.7602 -0.8616 -1.1054

Harmonic vibrations (cm^-1): 20, 33, 43, 92, 108, 166, 177, 272, 305, 351, 367, 415, 434, 450, 496, 539, 556, 613, 638, 666, 680, 705, 739, 804, 839, 848, 860, 916, 942, 966, 989, 1036, 1082, 1120, 1123, 1139, 1171, 1196, 1215, 1230, 1266, 1290, 1312, 1319, 1334, 1398, 1433, 1489, 1537, 1624, 1651, 3141, 3177, 3179, 3207, 3216, 3221
Zero-point energy: 3.790 eV
Entropy at 298.15 K (vibrations below 60 cm^-1 counted as 60): 476.5 J/(mol K)
Rotational constants (GHz): 1.170, 0.236, 0.215

CC(=O)NCCCCCN, C7H16N2O

26
CC(=O)NCCCCCN C7H16N2O
H -2.9139 2.6195 1.1845
H 2.0074 0.1024 -0.4126
C 1.8516 -0.9522 -0.1816
H -1.7433 1.4827 1.8755
H -0.7117 1.3254 -2.4572
H -0.9840 -1.0167 -2.2176
H -0.1481 1.0598 0.4284
C 0.4988 -1.4221 -0.7230
H 2.6617 -1.5001 -0.6669
H 1.2898 -0.0048 2.9258
H 0.5471 -2.4847 -0.9659
H 2.9540 -0.7578 1.6453
N 0.9646 -0.2548 2.0020
H -0.2593 -1.3262 0.0566
C -2.0405 1.3545 -0.2789
H -3.3478 0.9238 1.3404
H 0.1093 -0.7763 2.1439
O -2.8083 1.3328 -1.2281
H 1.8831 -2.1503 1.6140
N -0.7009 1.1904 -0.4075
H 0.6624 -0.8023 -2.7933
C -0.1005 0.8646 -1.6850
C 0.0016 -0.6427 -1.9377
C 1.9689 -1.0975 1.3272
C -2.5265 1.6041 1.1294
H 0.8843 1.3284 -1.7180

Harmonic vibrations (cm^-1): 29, 57, 62, 77, 106, 149, 202, 220, 228, 301, 330, 362, 424, 475, 547, 600, 633, 705, 716, 806, 827, 889, 897, 914, 964, 1004, 1017, 1053, 1060, 1089, 1111, 1114, 1149, 1187, 1212, 1264, 1299, 1312, 1333, 1342, 1366, 1384, 1399, 1407, 1412, 1419, 1483, 1486, 1491, 1496, 1501, 1502, 1510, 1592, 1662, 1741, 3008, 3035, 3042, 3044, 3053, 3066, 3074, 3087, 3091, 3096, 3130, 3136, 3145, 3508, 3540, 3588
Zero-point energy: 6.420 eV
Entropy at 298.15 K (vibrations below 60 cm^-1 counted as 60): 458.6 J/(mol K)
Rotational constants (GHz): 1.813, 0.830, 0.629